# Calculated effects of one substituent (isolated molecules, 298.15 K, machine-learned potential, ±2 kJ/mol)

## Bond dissociation enthalpy

substituent: molecule, product, bond dissociation enthalpy (kJ/mol)
- 2-furyl: O=C(O)C(Nc1ccncc1)c1ccco1, O=C(O)C([N]c1ccncc1)c1ccco1 + [H], 393.1
- methoxy: COC(Nc1ccncc1)C(=O)O, COC([N]c1ccncc1)C(=O)O + [H], 397.3
- methyl: CC(Nc1ccncc1)C(=O)O, CC([N]c1ccncc1)C(=O)O + [H], 400.2
- H: O=C(O)CNc1ccncc1, O=C(O)C[N]c1ccncc1 + [H], 401.3
- allyl: C=CCC(Nc1ccncc1)C(=O)O, C=CCC([N]c1ccncc1)C(=O)O + [H], 402.7
- acetyl: CC(=O)C(Nc1ccncc1)C(=O)O, CC(=O)C([N]c1ccncc1)C(=O)O + [H], 407.4

## Deprotonation enthalpy

substituent: molecule, product, deprotonation enthalpy (kJ/mol)
- cyano: N#CC(N)C(=O)NCC=O, N#CC([NH-])C(=O)NCC=O, 1497.6
- acetyl: CC(=O)C(N)C(=O)NCC=O, CC(=O)C([NH-])C(=O)NCC=O, 1529.4
- methoxy: COC(N)C(=O)NCC=O, COC([NH-])C(=O)NCC=O, 1537.3
- methoxycarbonyl: COC(=O)C(N)C(=O)NCC=O, COC(=O)C([NH-])C(=O)NCC=O, 1540.0
- acetamido: CC(=O)NC(N)C(=O)NCC=O, CC(=O)NC([NH-])C(=O)NCC=O, 1540.7
- phenyl: NC(C(=O)NCC=O)c1ccccc1, [NH-]C(C(=O)NCC=O)c1ccccc1, 1544.9
- trimethylsilyl: C[Si](C)(C)C(N)C(=O)NCC=O, C[Si](C)(C)C([NH-])C(=O)NCC=O, 1549.1
- hydroxy: NC(O)C(=O)NCC=O, [NH-]C(O)C(=O)NCC=O, 1552.1
- 4-aminophenyl: Nc1ccc(C(N)C(=O)NCC=O)cc1, [NH-]C(C(=O)NCC=O)c1ccc(N)cc1, 1552.4
- amino: NC(N)C(=O)NCC=O, [NH-]C(N)C(=O)NCC=O, 1553.0
- vinyl: C=CC(N)C(=O)NCC=O, C=CC([NH-])C(=O)NCC=O, 1553.3

## Proton affinity

substituent: molecule, product, proton affinity (kJ/mol)
- carbamoyl: [N-]=[N+]=Nc1ncccc1C(N)=O, [N-]=[N+]=Nc1[nH+]cccc1C(N)=O, 894.1
- ethynyl: C#Cc1cccnc1N=[N+]=[N-], C#Cc1ccc[nH+]c1N=[N+]=[N-], 908.4
- H: [N-]=[N+]=Nc1ccccn1 (2-azidopyridine), [N-]=[N+]=Nc1cccc[nH+]1, 911.8
- acetoxy: CC(=O)Oc1cccnc1N=[N+]=[N-], CC(=O)Oc1ccc[nH+]c1N=[N+]=[N-], 912.4
- methyl: Cc1cccnc1N=[N+]=[N-], Cc1ccc[nH+]c1N=[N+]=[N-], 912.7
- methoxycarbonyl: COC(=O)c1cccnc1N=[N+]=[N-], COC(=O)c1ccc[nH+]c1N=[N+]=[N-], 913.3
- benzyl: [N-]=[N+]=Nc1ncccc1Cc1ccccc1, [N-]=[N+]=Nc1[nH+]cccc1Cc1ccccc1, 914.9
- cyclopropyl: [N-]=[N+]=Nc1ncccc1C1CC1, [N-]=[N+]=Nc1[nH+]cccc1C1CC1, 926.6